Relaxed molecules, computed positions (Å). Atoms in the order of the SMILES, hydrogens last

CC(=O)ON[C@@H](CF)C(=O)O

Double bonds: C2=O3, C9=O10

C6 [C@@H]: H16, C7, C9 clockwise seen from N5

atom x y z
C1 -2.284 -1.590 1.755
C2 -0.853 -1.198 1.559
O3 0.115 -1.863 1.811
O4 -0.778 0.054 1.048
N5 0.580 0.491 0.845
C6 0.600 1.068 -0.483
C7 1.967 1.678 -0.722
F8 2.915 0.668 -0.769
C9 0.263 0.074 -1.583
O10 0.168 -1.112 -1.439
O11 0.090 0.702 -2.762
H12 -2.805 -1.555 0.801
H13 -2.319 -2.594 2.163
H14 -2.770 -0.893 2.433
H15 1.118 -0.379 0.853
H16 -0.129 1.880 -0.521
H17 1.989 2.208 -1.671
H18 2.222 2.341 0.101
H19 -0.090 0.015 -3.418

O=[N+]([O-])[C@@H](O)CCl

Double bond: O1=N2

C4 [C@@H]: H8, O5, C6 clockwise seen from N2

atom x y z
O1 -1.129 1.013 1.575
N2 -0.071 0.481 1.311
O3 1.012 0.724 1.818
C4 -0.058 -0.576 0.204
O5 -1.321 -1.014 -0.068
C6 0.685 0.019 -0.977
Cl7 -0.242 1.361 -1.685
H8 0.518 -1.397 0.622
H9 -1.840 -0.267 -0.390
H10 0.794 -0.744 -1.741
H11 1.653 0.399 -0.670

CN(C(=O)O)C(=O)O

Double bonds: C3=O4, C6=O7

atom x y z
C1 1.430 0.568 -0.132
N2 0.078 0.095 0.175
C3 -0.648 -0.547 -0.781
O4 -1.778 -0.989 -0.650
O5 0.025 -0.656 -1.932
C6 -0.424 0.336 1.491
O7 0.249 0.905 2.302
O8 -1.643 -0.105 1.731
H9 1.809 1.038 0.766
H10 1.400 1.284 -0.947
H11 2.063 -0.269 -0.411
H12 -0.564 -1.122 -2.536
H13 -1.998 -0.538 0.923

C#CC[C@@H](Br)CCN(C)C

Triple bond: C1#C2

C4 [C@@H]: H14, Br5, C6 clockwise seen from C3

atom x y z
C1 -1.053 3.319 -1.169
C2 0.000 2.755 -1.330
C3 1.258 2.030 -1.512
C4 1.141 0.605 -0.978
Br5 2.776 -0.356 -1.471
C6 0.938 0.540 0.521
C7 0.597 -0.855 1.023
N8 -0.557 -1.426 0.343
C9 -0.675 -2.837 0.658
C10 -1.783 -0.734 0.700
H11 -1.975 3.829 -1.041
H12 1.511 2.004 -2.571
H13 2.067 2.550 -0.997
H14 0.350 0.063 -1.489
H15 1.838 0.896 1.029
H16 0.137 1.239 0.770
H17 0.438 -0.817 2.113
H18 1.447 -1.514 0.840
H19 0.231 -3.357 0.352
H20 -0.831 -3.016 1.733
H21 -1.517 -3.263 0.115
H22 -1.973 -0.760 1.784
H23 -2.623 -1.204 0.192
H24 -1.743 0.307 0.384

C#CC/C=N\OC(=O)COc1ccccc1

Double bonds: C4=N5, C7=O8
Triple bond: C1#C2
Aromatic bonds: C11:C12, C11:C16, C12:C13, C13:C14, C14:C15, C15:C16

C4=N5 Z: C3 and O6 on the same side

atom x y z
C1 4.290 1.195 -0.083
C2 3.174 0.882 -0.409
C3 1.823 0.523 -0.825
C4 1.327 1.396 -1.946
N5 0.180 1.329 -2.500
O6 -0.532 0.245 -1.908
C7 -1.873 0.368 -2.027
O8 -2.465 1.265 -2.547
C9 -2.572 -0.826 -1.391
O10 -1.753 -1.658 -0.610
C11 -1.217 -1.127 0.530
C12 -0.260 -1.918 1.164
C13 0.365 -1.457 2.311
C14 0.043 -0.209 2.839
C15 -0.918 0.568 2.208
C16 -1.556 0.118 1.052
H17 5.273 1.465 0.212
H18 1.786 -0.520 -1.143
H19 1.132 0.598 0.018
H20 1.964 2.171 -2.350
H21 -2.948 -1.450 -2.200
H22 -3.427 -0.441 -0.834
H23 -0.018 -2.880 0.736
H24 1.112 -2.074 2.792
H25 0.536 0.151 3.730
H26 -1.179 1.537 2.608
H27 -2.291 0.749 0.576

C[S@@](=O)[C@@H]1NC(=O)[C@@H]1C=O

Double bonds: S2=O3, C6=O7, C9=O10

atom x y z
C1 -1.145 -0.728 2.025
S2 -0.716 0.780 1.154
O3 -0.029 1.659 2.136
C4 0.696 0.092 0.216
N5 1.439 1.207 -0.348
C6 1.169 0.909 -1.658
O7 1.382 1.457 -2.699
C8 0.484 -0.418 -1.229
C9 -0.889 -0.670 -1.769
O10 -1.858 -0.875 -1.080
H11 -1.485 -1.469 1.308
H12 -1.946 -0.471 2.713
H13 -0.271 -1.059 2.584
H14 1.271 -0.539 0.894
H15 1.731 2.060 0.104
H16 1.123 -1.266 -1.482
H17 -0.958 -0.667 -2.869